Geometry and vibrations of CP(C)(=O)CC(=O)NCS, C5H12NO2PS, computed (gas phase, Å, at the energy minimum)

Frequencies (harmonic, cm-1): 48, 54, 95, 107, 146, 177, 203, 212, 247, 264, 281, 315, 341, 358, 389, 445, 594, 668, 691, 712, 721, 755, 765, 790, 806, 867, 902, 914, 936, 960, 1071, 1093, 1150, 1224, 1227, 1292, 1305, 1330, 1338, 1346, 1435, 1454, 1461, 1465, 1466, 1477, 1589, 1739, 2704, 3039, 3046, 3059, 3104, 3132, 3134, 3140, 3143, 3145, 3169, 3464
Zero-point energy: 109.4 kcal/mol
Entropy at 298.15 K (vibrations below 60 cm^-1 counted as 60): 466.4 J/(mol K)
Rotational constants (GHz): 1.733, 0.565, 0.527

22
CP(C)(=O)CC(=O)NCS C5H12NO2PS
H 1.76 0.89 0.84
P 0.92 -0.68 -0.82
H -2.65 2.14 0.75
H -2.60 0.47 2.60
H 1.50 -0.75 1.47
H -3.21 -0.92 1.70
S -3.37 1.06 0.41
H 0.93 1.52 -1.81
C -0.25 0.50 1.39
N -1.25 -0.43 1.32
C -2.59 -0.03 1.64
O 0.06 -1.89 -0.80
C 0.28 0.65 -1.85
H 2.57 -1.35 -2.40
H -1.10 -1.22 0.71
H 3.20 -0.08 -1.33
H -0.72 0.91 -1.50
H 0.21 0.29 -2.88
C 1.08 0.04 0.83
H 3.05 -1.75 -0.74
O -0.42 1.62 1.84
C 2.60 -0.99 -1.37